Distorted molecules, calculated positions (Å) and forces (eV/Å, ±0.009). Atoms in the order of the SMILES, hydrogens last

CN(C)C[C@@H](Br)c1ccccc1

Energy above the relaxed shape: 0.573 eV

atom  x (Å)   y (Å)   z (Å)   Fx (eV/Å)  Fy (eV/Å)  Fz (eV/Å)
C1    0.104   1.778   0.766   0.020      0.014      -0.005
N2    0.586   0.706   1.623   -0.033     0.091      0.104
C3    0.865   1.224   2.952   0.033      0.043      0.003
C4    -0.340  -0.418  1.683   1.147      -0.745     -0.113
C5    0.162   -1.531  0.689   -8.887     3.177      -1.869
Br6   -1.069  -3.074  1.041   0.489      0.078      0.024
C7    -0.101  -1.087  -0.769  1.224      -0.560     0.774
C8    1.042   -0.937  -1.550  -0.083     0.097      -0.202
C9    0.946   -0.483  -2.862  0.084      0.026      -0.038
C10   -0.295  -0.180  -3.404  -0.033     -0.001     -0.010
C11   -1.444  -0.339  -2.631  0.128      0.011      0.033
C12   -1.347  -0.790  -1.323  -0.056     -0.115     0.386
H13   0.854   2.566   0.721   -0.009     -0.005     0.004
H14   -0.834  2.213   1.144   -0.009     0.010      -0.001
H15   -0.068  1.413   -0.243  -0.005     -0.006     -0.005
H16   1.293   0.440   3.574   -0.006     0.000      0.002
H17   1.589   2.034   2.877   0.002      0.002      0.002
H18   -0.035  1.615   3.450   -0.003     -0.001     0.001
H19   -1.381  -0.108  1.527   0.095      -0.287     -0.301
H20   -0.284  -0.870  2.672   -0.046     0.100      0.105
H21   1.055   -1.820  0.864   5.985      -1.908     1.150
H22   2.010   -1.162  -1.122  0.000      -0.002     -0.036
H23   1.842   -0.366  -3.457  -0.012     0.001      -0.008
H24   -0.373  0.172   -4.423  0.004      -0.002     0.000
H25   -2.413  -0.109  -3.049  -0.025     -0.009     0.006
H26   -2.241  -0.923  -0.728  -0.002     -0.009     -0.009

CN(C)CC(O)(O)C(=O)O

Energy above the relaxed shape: 0.977 eV

atom  x (Å)   y (Å)   z (Å)   Fx (eV/Å)  Fy (eV/Å)  Fz (eV/Å)
C1    1.307   1.060   1.100   -0.600     0.489      -4.313
N2    0.543   -0.190  0.823   0.751      1.856      1.610
C3    1.140   -1.258  1.672   0.208      1.428      -2.912
C4    0.483   -0.467  -0.608  -0.460     -0.749     2.022
C5    -0.701  0.183   -1.259  0.171      -0.765     -1.622
O6    -0.734  -0.367  -2.528  -0.026     -0.198     -0.909
O7    -0.478  1.524   -1.321  0.060      1.918      0.121
C8    -2.072  -0.075  -0.672  -2.231     -1.133     1.774
O9    -3.074  -0.287  -1.382  2.576      0.769      2.076
O10   -2.049  -0.096  0.718   -3.716     -0.170     -3.387
H11   0.867   1.958   0.524   0.676      -1.622     0.645
H12   1.303   1.361   2.070   -0.175     0.252      3.014
H13   2.347   0.916   0.768   -0.088     0.181      0.066
H14   0.501   -2.052  1.469   -0.716     -1.955     0.266
H15   2.158   -1.457  1.316   0.011      -0.182     0.370
H16   1.104   -0.931  2.664   0.053      0.231      1.438
H17   0.270   -1.524  -0.691  0.460      -0.348     -0.309
H18   1.407   -0.160  -1.062  0.289      -0.062     -0.789
H19   -1.670  -0.400  -2.766  -0.052     -0.151     -0.185
H20   -1.156  1.915   -1.882  0.069      0.069      0.040
H21   -1.153  0.060   0.941   2.742      0.145      0.987

O=[N+]([O-])/C=C/C=C\CF

Energy above the relaxed shape: 0.245 eV

atom  x (Å)   y (Å)   z (Å)   Fx (eV/Å)  Fy (eV/Å)  Fz (eV/Å)
O1    -1.512  -3.433  -1.697  -0.483     0.002      -0.033
N2    -0.761  -2.481  -1.572  1.547      -0.416     -0.267
O3    0.283   -2.335  -2.213  -0.375     0.196      0.049
C4    -1.057  -1.544  -0.531  -2.556     -0.650     0.598
C5    -0.296  -0.516  -0.224  0.196      0.362      0.229
C6    -0.618  0.445   0.805   0.131      0.742      0.717
C7    0.165   1.511   1.154   -1.667     -1.713     -0.423
C8    1.427   1.885   0.537   0.713      1.376      -2.491
F9    2.354   2.129   1.492   0.882      0.245      1.158
H10   -2.034  -1.779  -0.081  0.682      0.185      -0.177
H11   0.586   -0.459  -0.799  1.028      0.387      -0.426
H12   -1.566  0.282   1.349   0.627      0.168      -0.358
H13   -0.199  2.149   1.932   -0.024     0.322      0.349
H14   1.331   2.865   -0.063  -0.100     -1.377     0.773
H15   1.884   1.147   -0.149  -0.601     0.169      0.304